Geometry (computed, gas phase, Å, at the energy minimum)

35
C13H22
H -1.8399 -2.4308 -0.2389
C 0.7404 -1.5237 1.2022
H -1.6045 -0.1488 0.5878
C -1.2257 0.6737 -1.3397
C 0.8739 0.9371 0.6814
H 2.9661 0.7674 0.2435
C 0.4633 -0.4472 0.1574
H -2.8378 -1.5327 -2.7350
H 2.6012 1.9194 1.5179
H 2.0460 0.0749 3.0690
H 0.2547 1.1396 1.5672
H 1.0798 -0.6644 -0.7281
H 3.6681 -0.1442 2.4351
H -3.7393 -1.4172 -1.2412
C -1.5791 -1.6476 -0.9490
H -1.5151 2.3027 0.0171
H -0.8424 -2.0664 -1.6397
H -0.5727 0.4391 -2.1921
H 0.8677 3.0052 0.0844
C -2.8110 -1.1210 -1.7273
H -2.9136 0.8463 -2.7293
H -3.3390 0.8782 -1.0238
C 2.3341 0.9365 1.1225
C -0.9882 -0.4046 -0.2869
H 1.2550 1.8818 -1.2068
C -0.8547 2.0481 -0.8188
C -2.6699 0.4208 -1.7565
H 2.3742 -2.2824 2.3982
H 0.0999 -1.3414 2.0727
H 0.4660 -2.5043 0.8080
H 2.8293 -1.7785 0.7799
C 2.6123 -0.1465 2.1591
H -0.9990 2.8132 -1.5846
C 0.5983 2.0368 -0.3436
C 2.2017 -1.5191 1.6380
SMILES: C1CC[C@@H]2[C@@H](C1)CC[C@@H]1CCC[C@H]12